Molecules in contact, calculated (gas phase, best geometry found, against the relaxed molecules far apart, from a machine-learned potential, ±0.4 kJ/mol):

| pair | energy gained on contact (kJ/mol) | closest contact |
| --- | --- | --- |
| CC1CCCC1 with CNC(C)=O | 16.1 | H···H 2.47 Å |